## Conformers of CCO[C@H]1N[C@H](CCCl)CC[C@H]1C(C)(C)C, calculated (isolated molecules, atoms numbered as in the SMILES, hydrogens last, machine-learned potential, ±0.004 eV)

{"conformer": "1", "shape": "C1-C2-O3-C4 174°; C2-O3-C4-N5 68°; N5-C6-C7-C8 53°; C6-C7-C8-Cl9 56°; C11-C12-C13-C14 165°; O3 on C4 axial; C7 on C6 equatorial; C13 on C12 equatorial", "delta_e_ev": 0.000}
{"conformer": "2", "shape": "C1-C2-O3-C4 170°; C2-O3-C4-N5 64°; N5-C6-C7-C8 176°; C6-C7-C8-Cl9 -175°; C11-C12-C13-C14 -76°; O3 on C4 axial; C7 on C6 equatorial; C13 on C12 equatorial", "delta_e_ev": 0.054}
{"conformer": "3", "shape": "C1-C2-O3-C4 173°; C2-O3-C4-N5 68°; N5-C6-C7-C8 -62°; C6-C7-C8-Cl9 175°; C11-C12-C13-C14 43°; O3 on C4 axial; C7 on C6 equatorial; C13 on C12 equatorial", "delta_e_ev": 0.055}
{"conformer": "4", "shape": "C1-C2-O3-C4 171°; C2-O3-C4-N5 66°; N5-C6-C7-C8 65°; C6-C7-C8-Cl9 174°; C11-C12-C13-C14 165°; O3 on C4 axial; C7 on C6 equatorial; C13 on C12 equatorial", "delta_e_ev": 0.056}
{"conformer": "5", "shape": "C1-C2-O3-C4 -67°; C2-O3-C4-N5 94°; N5-C6-C7-C8 58°; C6-C7-C8-Cl9 60°; C11-C12-C13-C14 -75°; O3 on C4 axial; C7 on C6 equatorial; C13 on C12 equatorial", "delta_e_ev": 0.110}